# Geometry (calculated, gas phase, Å, at the energy minimum)

19
C5H12N2
H 0.958 0.429 1.349
H -0.463 2.649 -0.027
H 0.820 2.991 -1.177
C -0.576 -2.025 -0.279
C -1.098 -0.033 0.743
N -1.604 -0.979 -0.248
H -1.578 -0.497 -1.140
H 1.468 -1.359 -0.764
C 0.553 2.383 -0.315
H -1.626 0.915 0.679
H 1.263 -1.864 0.907
N 0.616 0.974 -0.675
H 1.524 0.779 -1.075
H -0.566 -2.514 -1.250
H -0.828 -2.777 0.469
C 0.776 -1.354 0.078
H 1.217 2.645 0.519
H -1.258 -0.448 1.742
C 0.405 0.085 0.465

Structure: CN[C@@H]1CCNC1

44
C13H27N3O
N 1.927 0.935 1.207
H 3.582 0.161 0.240
N -1.480 3.045 -1.170
H -3.106 3.506 0.128
C -0.198 1.608 0.345
H 3.776 0.382 1.971
C -2.504 -0.151 0.233
H 3.586 -2.045 1.375
C 0.460 -0.920 0.329
H 2.257 -1.527 2.410
N 1.211 -3.232 0.577
O -2.480 1.059 -0.496
C 1.675 -1.861 0.375
H 1.793 -5.231 0.496
C 0.908 0.555 0.227
C 2.216 -4.247 0.302
H 3.137 -4.152 0.888
C -2.270 3.128 -2.388
H -2.303 4.165 -2.718
H -0.804 1.209 -1.685
C -0.462 -1.332 -0.831
C -2.091 3.839 -0.115
H -2.133 4.877 -0.443
H 0.320 2.566 0.360
H -3.297 2.769 -2.254
C 3.077 0.047 1.204
H 2.484 -4.203 -0.753
C -1.221 1.679 -0.792
H 0.886 -3.325 1.532
H -0.182 -2.337 -1.142
H 1.510 0.943 2.131
H 2.150 -1.835 -0.614
C -1.952 -1.362 -0.496
H -0.277 -0.680 -1.686
H -0.701 1.506 1.310
H -1.486 3.797 0.788
H -3.559 -0.318 0.450
H -0.068 -1.045 1.285
H -1.998 -0.031 1.195
C 2.698 -1.410 1.413
H -2.139 -2.227 0.148
H -1.794 2.535 -3.169
H -2.529 -1.517 -1.410
H 1.377 0.677 -0.758

Structure: CN[C@@H]1CCN[C@@H]2C[C@H](N(C)C)OCCC[C@@H]12

44
C13H27N3O
O 1.121 -1.534 1.349
H 1.376 0.077 4.597
H 1.015 2.445 -1.361
H -1.683 0.765 2.998
H -0.456 3.510 0.310
H 1.602 0.349 -0.132
H -1.580 -0.645 4.094
H -1.505 -1.806 0.416
C -0.279 -0.038 -4.336
C -0.823 2.636 -0.228
H 0.114 1.413 1.153
H 2.878 -1.608 -0.760
H 2.058 -1.009 3.378
C -1.078 0.242 -0.020
C -0.199 -0.024 -1.272
H 1.697 -3.286 0.461
H -2.087 0.382 -0.431
H -1.877 2.822 -0.459
H 1.627 -2.164 -1.860
H 0.182 1.905 -3.983
H -0.587 -0.933 -1.748
H -0.271 3.305 -2.202
H -0.462 -2.188 2.485
H 0.131 -2.689 -0.063
H -1.560 1.189 -2.394
H -0.005 -1.009 -3.925
N -0.770 1.488 0.664
C -1.027 0.199 3.652
C -0.468 1.160 -2.223
H -1.372 -0.015 -4.447
N 0.237 1.024 -3.489
H 0.171 0.038 -5.324
H -2.127 -0.692 1.582
C 1.308 -0.185 -1.036
C 1.149 -0.720 3.892
H -0.715 0.855 4.463
C -0.062 2.459 -1.541
N 0.163 -0.233 2.933
C 1.138 -2.381 0.215
C -1.246 -0.907 0.978
H 1.828 0.284 -1.871
C 1.799 -1.624 -0.925
C -0.126 -1.271 1.955
H 0.771 -1.587 4.458

Structure: CN[C@@H]1CCN[C@@H]2C[C@H](N(C)C)OCCC[C@H]12